Calculated positions (Å) and forces (kcal/mol/Å, ±0.2), a distorted molecule. Atoms in the order of the SMILES, hydrogens last

**O=C[C@H](CC(F)(F)F)C(F)(F)F**

Energy above the relaxed shape: 4.9 kcal/mol

Positions:
O1 0.885 -2.230 0.029
C2 0.998 -1.272 0.775
C3 0.364 0.091 0.415
C4 -0.549 0.001 -0.849
C5 -1.965 -0.329 -0.406
F6 -2.714 -0.489 -1.455
F7 -2.487 0.710 0.304
F8 -2.088 -1.409 0.342
C9 1.476 1.102 0.200
F10 2.240 0.818 -0.861
F11 0.975 2.377 0.069
F12 2.262 1.160 1.281
H13 1.586 -1.281 1.678
H14 -0.198 0.434 1.311
H15 -0.206 -0.771 -1.483
H16 -0.570 0.982 -1.317

Forces:
O1 4.7 20.2 26.0
C2 -13.5 -6.9 -45.8
C3 -7.1 -6.0 -5.1
C4 -1.6 15.0 56.5
C5 14.8 30.3 6.4
F6 -25.2 -5.3 -30.0
F7 5.3 -9.0 -1.5
F8 6.7 -8.7 10.2
C9 -8.3 26.1 11.6
F10 -9.9 6.3 8.6
F11 9.8 -31.1 -8.7
F12 4.7 -4.9 -3.3
H13 6.4 -5.6 13.2
H14 6.9 -1.1 -13.8
H15 9.1 -15.0 -18.4
H16 -3.1 -4.2 -5.8